Bonds broken and formed, computed (isolated molecules, 298.15 K, bond dissociation enthalpies in kcal/mol, ±0.6 kcal/mol)

CC(=O)OC1CCN(Cl)C(=O)C1 + methane (C) → methyl acetate (COC(C)=O) + O=C1CCCCN1Cl
Broken: O-C in CC(=O)OC1CCN(Cl)C(=O)C1 90.2, C-H in methane (C) 104.7
Formed: O-C in methyl acetate (COC(C)=O) 87.2, C-H in O=C1CCCCN1Cl 99.3
ΔH = 194.9 - 186.5 = 8.4 kcal/mol

CC(=O)OC1CCN(OC(C)=O)C(=O)C1 + ammonia (N) → acetamide (CC(N)=O) + CC(=O)OC1CCN(O)C(=O)C1
Broken: C-O in CC(=O)OC1CCN(OC(C)=O)C(=O)C1 72.7, N-H in ammonia (N) 107.2
Formed: C-N in acetamide (CC(N)=O) 98.0, O-H in CC(=O)OC1CCN(O)C(=O)C1 84.0
ΔH = 179.9 - 182.0 = -2.1 kcal/mol

CC(=O)OC1CCN([N+](=O)[O-])C(=O)C1 + hydrogen ([H][H]) → O=C1CC(O)CCN1[N+](=O)[O-] + acetaldehyde (CC=O)
Broken: O-C in CC(=O)OC1CCN([N+](=O)[O-])C(=O)C1 102.3, H-H in hydrogen ([H][H]) 104.1
Formed: O-H in O=C1CC(O)CCN1[N+](=O)[O-] 108.2, C-H in acetaldehyde (CC=O) 89.1
ΔH = 206.4 - 197.3 = 9.1 kcal/mol

CC(=O)OC1CCN(c2ccccc2)C(=O)C1 + methane (C) → CC1CCN(c2ccccc2)C(=O)C1 + acetic acid (CC(=O)O)
Broken: C-O in CC(=O)OC1CCN(c2ccccc2)C(=O)C1 89.0, C-H in methane (C) 104.7
Formed: C-C in CC1CCN(c2ccccc2)C(=O)C1 88.3, O-H in acetic acid (CC(=O)O) 109.3
ΔH = 193.7 - 197.6 = -3.9 kcal/mol